# Conformers of C=CC[C@H]1C=C1C1CC1, computed (gas phase, atoms numbered as in the SMILES, hydrogens last, ±0.004 eV)

conformer: shape | energy above the lowest (eV)
- 1: C1-C2-C3-C4 2°; C2-C3-C4-C5 -158°; C5-C6-C7-C8 146° | 0.000
- 2: C1-C2-C3-C4 119°; C2-C3-C4-C5 -33°; C5-C6-C7-C8 148° | 0.024
- 3: C1-C2-C3-C4 -116°; C2-C3-C4-C5 -143°; C5-C6-C7-C8 -4° | 0.068
- 4: C1-C2-C3-C4 114°; C2-C3-C4-C5 -142°; C5-C6-C7-C8 -8° | 0.076
- 5: C1-C2-C3-C4 -117°; C2-C3-C4-C5 -22°; C5-C6-C7-C8 -3° | 0.078